Geometry and vibrations of CC#C[C@@H]1C[C@H]1[C@H]1CO1, C8H10O, computed (isolated molecules, Å, at the energy minimum)

Vibrational wavenumbers, cm⁻¹: 15, 64, 79, 122, 195, 226, 269, 311, 411, 484, 497, 587, 714, 765, 852, 891, 911, 924, 965, 1024, 1056, 1058, 1077, 1094, 1101, 1115, 1139, 1165, 1180, 1198, 1232, 1286, 1340, 1418, 1424, 1452, 1492, 1494, 1500, 1530, 2316, 3046, 3113, 3119, 3121, 3132, 3151, 3171, 3176, 3210, 3250
Zero-point energy: 415 kJ/mol
Entropy at 298.15 K (vibrations below 60 cm^-1 counted as 60): 406.6 J/(mol K)
Rotational constants (GHz): 6.561, 0.641, 0.632

19
C8H10O
H 0.884 1.446 1.593
H 2.758 3.109 -1.495
H -2.300 -4.135 0.194
H 1.811 0.847 -2.021
O 2.678 1.433 -0.189
C 2.121 2.617 -0.772
C 0.080 1.001 1.025
H -0.922 1.204 1.368
H 1.597 3.258 -0.074
C -1.613 -2.152 0.371
H -0.579 0.894 -1.079
H -3.368 -2.923 -0.509
H -3.279 -3.110 1.242
C -2.697 -3.129 0.322
C 1.560 1.300 -1.068
C 0.348 -0.377 0.465
C -0.713 -1.349 0.416
H 1.340 -0.765 0.654
C 0.294 0.830 -0.444